Distorted molecules, calculated positions (Å) and forces (kJ/mol/Å, ±0.9). Atoms in the order of the SMILES, hydrogens last

## COC(=O)[C@H](N)C(=O)NCCO

Energy above the relaxed shape: 34.9 kJ/mol

C1: at (3.516, -1.742, -0.720); force (-1.2, 4.6, -0.9)
O2: at (2.295, -1.633, 0.026); force (-0.3, -1.9, 0.9)
C3: at (1.197, -1.575, -0.718); force (3.0, 5.7, -7.3)
O4: at (1.168, -1.701, -1.918); force (-1.8, -0.7, 5.2)
C5: at (-0.055, -1.341, 0.111); force (-22.4, 6.0, 1.8)
N6: at (-1.213, -2.045, -0.414); force (-1.7, 4.2, 0.3)
C7: at (-0.285, 0.176, 0.162); force (158.8, 59.1, 14.5)
O8: at (0.663, 0.944, 0.276); force (98.3, -0.4, 5.1)
N9: at (-1.504, 0.617, 0.115); force (-443.9, -477.5, -69.8)
C10: at (-2.018, 1.926, 0.051); force (32.6, 155.9, 5.2)
C11: at (-1.670, 2.750, 1.287); force (-10.9, 32.7, -4.1)
O12: at (-0.385, 3.318, 1.240); force (-3.0, -1.5, 1.9)
H13: at (3.506, -2.642, -1.327); force (0.1, -1.7, -0.5)
H14: at (3.631, -0.873, -1.362); force (-0.4, -1.3, 0.8)
H15: at (4.305, -1.779, 0.020); force (0.2, -0.6, 0.8)
H16: at (0.137, -1.654, 1.137); force (-0.7, 1.7, -1.3)
H17: at (-1.218, -3.002, -0.088); force (-2.5, 1.2, 0.8)
H18: at (-1.135, -2.080, -1.425); force (0.4, 0.8, 0.0)
H19: at (-2.220, -0.217, -0.039); force (191.4, 216.9, 44.2)
H20: at (-1.592, 2.420, -0.824); force (-8.4, 22.8, -1.2)
H21: at (-3.099, 1.891, -0.068); force (8.6, -21.1, 2.0)
H22: at (-2.372, 3.582, 1.352); force (1.3, 1.3, 3.7)
H23: at (-1.807, 2.126, 2.178); force (-0.4, -2.5, 0.0)
H24: at (0.221, 2.614, 0.964); force (3.1, -3.6, -2.1)

## C[Si](C)(C)C(=S)COC(F)(F)F

Energy above the relaxed shape: 730.2 kJ/mol

C1: at (-1.096, -1.599, -2.063); force (-310.3, 299.9, -1307.8)
Si2: at (-0.538, -0.778, -0.860); force (610.6, 398.3, 1063.9)
C3: at (-1.654, -0.908, 0.598); force (207.9, 1270.5, 53.9)
C4: at (1.055, -1.825, -0.207); force (65.7, 504.5, -568.9)
C5: at (0.055, 1.040, -0.991); force (-28.2, -183.9, -241.9)
S6: at (0.194, 1.495, -2.531); force (6.0, 51.1, -110.3)
C7: at (0.433, 1.948, 0.053); force (193.2, -226.2, 97.3)
O8: at (1.095, 1.128, 1.006); force (-55.8, -167.0, 409.7)
C9: at (1.199, 1.750, 2.339); force (-215.1, 41.5, -810.8)
F10: at (-0.035, 2.056, 2.681); force (-5.0, 116.5, 98.1)
F11: at (1.913, 2.855, 1.939); force (0.0, -21.7, 308.0)
F12: at (1.649, 0.913, 3.133); force (221.4, -86.9, 206.3)
H13: at (-1.525, -2.437, -1.984); force (-272.8, -645.8, 121.1)
H14: at (-0.460, -1.653, -3.080); force (-129.1, 29.8, 223.2)
H15: at (-2.224, -0.928, -2.475); force (316.6, -151.0, 95.1)
H16: at (-1.981, -1.744, 0.770); force (-301.7, -873.0, 244.0)
H17: at (-1.164, -0.188, 1.664); force (-129.9, -267.7, -309.6)
H18: at (-2.587, -0.238, 0.383); force (122.0, -103.1, 28.3)
H19: at (1.665, -1.478, 0.557); force (96.4, 95.5, 114.7)
H20: at (1.676, -1.917, -1.249); force (-76.8, 47.1, 228.4)
H21: at (0.843, -2.758, -0.078); force (-177.7, -553.6, 109.3)
H22: at (-0.471, 2.345, 0.316); force (-196.8, 162.6, 152.5)
H23: at (1.269, 2.537, -0.057); force (59.4, 262.7, -204.4)

## N/C=C\C=C\c1cccs1

Energy above the relaxed shape: 369.2 kJ/mol

N1: at (1.974, 3.216, -0.591); force (37.0, 600.4, 138.7)
C2: at (1.028, 3.205, 0.378); force (63.9, 716.3, 177.6)
C3: at (0.117, 2.344, 0.627); force (-505.1, -229.8, 400.2)
C4: at (0.128, 1.032, 0.117); force (-415.0, -137.0, 346.9)
C5: at (-0.564, -0.096, 0.461); force (-270.1, 724.3, 496.9)
C6: at (-0.644, -1.383, 0.184); force (232.4, -343.4, -499.6)
C7: at (-1.463, -2.425, 0.401); force (-343.0, 225.2, 459.8)
C8: at (-1.236, -3.591, -0.243); force (285.8, 35.3, -232.3)
C9: at (-0.159, -3.426, -1.164); force (-219.8, -478.4, -64.6)
S10: at (0.358, -1.905, -1.263); force (115.0, 251.4, 91.0)
H11: at (2.256, 2.359, -0.809); force (220.4, -372.1, -140.5)
H12: at (2.648, 4.037, -0.404); force (-101.7, -260.1, -89.2)
H13: at (0.915, 4.348, 0.987); force (41.6, -340.4, -182.3)
H14: at (-0.696, 2.552, 1.495); force (199.6, -29.1, -207.5)
H15: at (0.767, 0.844, -0.538); force (566.5, -115.4, -578.8)
H16: at (-1.299, 0.260, 1.307); force (82.1, -108.8, -117.8)
H17: at (-2.296, -2.157, 1.208); force (158.3, -120.5, -166.8)
H18: at (-1.738, -4.466, -0.094); force (-111.1, -199.7, 27.5)
H19: at (0.148, -4.277, -1.895); force (-36.9, 181.7, 140.9)

## CN(C)C[SiH2]c1ccc(N)cc1

Energy above the relaxed shape: 933.4 kJ/mol

C1: at (-1.052, -0.417, 3.057); force (-1382.4, 798.5, 1443.6)
N2: at (-0.225, -0.882, 2.385); force (838.8, -567.6, -1669.4)
C3: at (0.743, -1.743, 2.750); force (-0.1, -100.3, 709.2)
C4: at (-1.061, -1.609, 1.113); force (281.3, -277.1, 509.8)
Si5: at (-1.842, -0.676, -0.047); force (-120.2, 571.2, -439.7)
C6: at (-0.401, 0.295, -1.140); force (-883.8, -627.7, -407.0)
C7: at (0.538, 0.985, -0.639); force (198.1, 228.8, 936.8)
C8: at (1.463, 1.636, -1.252); force (444.5, 397.7, -547.5)
C9: at (1.443, 1.657, -2.766); force (-185.5, -148.0, 580.4)
N10: at (2.323, 2.382, -3.393); force (-607.5, -799.9, -548.6)
C11: at (0.429, 0.929, -3.332); force (-235.6, -258.1, -109.9)
C12: at (-0.609, 0.150, -2.585); force (1536.3, 842.9, 866.1)
H13: at (-1.861, 0.288, 2.657); force (123.3, -96.7, -10.5)
H14: at (-0.762, 0.186, 4.021); force (69.5, -33.3, -157.7)
H15: at (-1.698, -1.132, 3.769); force (22.9, -13.9, -118.4)
H16: at (0.195, -2.607, 3.332); force (108.2, 58.8, -81.6)
H17: at (1.224, -1.150, 3.616); force (-15.2, -105.3, -74.8)
H18: at (1.561, -2.115, 2.232); force (71.3, -20.2, -208.4)
H19: at (-0.347, -2.215, 0.591); force (75.4, -23.0, -31.9)
H20: at (-1.694, -2.374, 1.601); force (1.0, 37.7, 21.5)
H21: at (-2.662, -1.430, -1.077); force (34.5, 7.9, 65.5)
H22: at (-2.709, 0.499, 0.549); force (51.7, -118.7, -40.8)
H23: at (0.538, 1.180, 0.635); force (2.8, -84.3, -340.5)
H24: at (2.221, 2.354, -0.814); force (-101.4, -117.2, -13.6)
H25: at (2.856, 2.969, -3.148); force (874.4, 941.2, 582.2)
H26: at (2.179, 2.545, -4.321); force (-75.4, -10.8, -288.6)
H27: at (0.402, 0.751, -4.427); force (5.1, 62.6, 55.4)
H28: at (-1.296, -0.141, -3.018); force (-1132.0, -545.3, -681.6)

## CS(=O)(=O)NC(=S)Nc1ccc(F)cc1

Energy above the relaxed shape: 32.8 kJ/mol

C1: at (-2.330, -0.783, -2.330); force (-128.6, -90.7, -123.0)
S2: at (-2.334, -1.944, -1.051); force (27.3, -201.9, 188.7)
O3: at (-1.020, -2.594, -1.008); force (-172.1, 95.5, -27.3)
O4: at (-3.544, -2.739, -1.057); force (131.3, 103.2, -25.9)
N5: at (-2.454, -1.011, 0.364); force (50.8, -108.4, -124.4)
C6: at (-1.529, -0.025, 0.722); force (-19.3, 9.8, 40.1)
S7: at (-2.138, 1.353, 1.381); force (2.1, 39.9, 4.3)
N8: at (-0.259, -0.400, 0.539); force (36.5, -22.6, -2.8)
C9: at (0.945, 0.319, 0.712); force (-38.5, 83.4, 60.1)
C10: at (2.027, -0.073, -0.031); force (66.0, -124.3, -139.4)
C11: at (3.270, 0.566, 0.060); force (-104.2, 11.9, 55.5)
C12: at (3.376, 1.628, 0.948); force (-59.6, -116.9, -85.4)
F13: at (4.552, 2.227, 1.005); force (44.1, 68.0, 46.2)
C14: at (2.283, 2.024, 1.720); force (251.9, 179.3, 61.4)
C15: at (1.101, 1.398, 1.606); force (-242.1, -102.2, 27.5)
H16: at (-1.497, -0.165, -2.193); force (107.3, 109.3, 19.4)
H17: at (-3.290, -0.259, -2.358); force (32.6, -1.9, 12.8)
H18: at (-2.205, -1.363, -3.257); force (-4.6, 20.0, 28.3)
H19: at (-3.406, -0.762, 0.540); force (-44.7, 27.2, 19.2)
H20: at (-0.134, -1.349, 0.196); force (-6.0, 12.8, -6.2)
H21: at (1.901, -0.926, -0.747); force (19.1, 83.0, 69.6)
H22: at (4.093, 0.242, -0.540); force (35.1, -2.1, -15.3)
H23: at (2.462, 2.867, 2.416); force (-37.9, -63.6, -44.7)
H24: at (0.244, 1.692, 2.225); force (53.7, -8.9, -38.7)

## C=C(/C=C\C#CC)B(O)O

Energy above the relaxed shape: 105.0 kJ/mol

C1: at (1.533, 1.801, -2.090); force (12.9, -59.7, 116.4)
C2: at (0.887, 0.909, -1.298); force (14.3, -22.3, 41.3)
C3: at (-0.475, 0.420, -1.811); force (439.7, 133.7, 241.0)
C4: at (-1.412, -0.243, -1.197); force (-169.6, -108.1, 100.1)
C5: at (-1.512, -0.736, 0.162); force (125.1, 269.1, -771.3)
C6: at (-1.711, -1.085, 1.235); force (-167.0, -330.4, 842.6)
C7: at (-1.916, -1.605, 2.667); force (-191.6, 396.8, -156.2)
B8: at (1.736, 0.452, 0.022); force (11.5, 41.9, -113.3)
O9: at (3.007, 1.018, 0.249); force (-197.3, -30.2, -88.3)
O10: at (1.334, -0.539, 0.847); force (178.9, 48.8, 65.7)
H11: at (1.101, 2.145, -2.989); force (-34.7, 35.7, -92.8)
H12: at (2.503, 2.194, -1.801); force (-18.4, -6.1, -8.0)
H13: at (-0.577, 0.802, -2.753); force (-88.5, 44.7, -234.9)
H14: at (-2.266, -0.372, -1.828); force (-69.5, -40.9, 13.1)
H15: at (-2.352, -0.653, 3.264); force (91.3, -237.9, -104.3)
H16: at (-2.588, -2.444, 2.706); force (-21.4, -12.4, -1.2)
H17: at (-0.969, -1.834, 3.009); force (169.5, -55.7, 106.7)
H18: at (3.339, 0.575, 1.013); force (56.7, -28.9, 76.5)
H19: at (0.470, -0.876, 0.745); force (-141.9, -38.2, -33.2)